# Calculated reaction enthalpies from bond strengths (isolated molecules, 298.15 K, bond dissociation enthalpies in kJ/mol, ±2 kJ/mol)

O=C(O)CCCCCC(F)(F)F + hydrogen chloride (Cl) -> FC(F)(F)CCCl + CCCC(=O)O: ΔH 34 kJ/mol
  broken: C-C in O=C(O)CCCCCC(F)(F)F 378, Cl-H in hydrogen chloride (Cl) 431
  formed: C-Cl in FC(F)(F)CCCl 350, C-H in CCCC(=O)O 425